## Calculated reaction enthalpies from bond strengths (isolated molecules, 298.15 K, bond dissociation enthalpies in kJ/mol, machine-learned potential, ±2 kJ/mol)

COC(=O)C1CCSC1 + hydrogen chloride, Cl -> COC(=O)C1CSCC1Cl + hydrogen, [H][H]; broken C-H in COC(=O)C1CCSC1 415.5, Cl-H in hydrogen chloride, Cl 431.1; formed C-Cl in COC(=O)C1CSCC1Cl 351.5, H-H in hydrogen, [H][H] 435.4; ΔH 846.6 - 786.9 = 59.7 kJ/mol